Conformers, computed (gas phase, atoms numbered as in the SMILES, hydrogens last, ±0.4 kJ/mol)

**C=C(C)[P@H]CBr**

conformer: shape | ΔE (kJ/mol)
1: C1-C2-P4-C5 120°; C2-P4-C5-Br6 -49° | 0.00
2: C1-C2-P4-C5 -140°; C2-P4-C5-Br6 70° | 2.03
3: C1-C2-P4-C5 -82°; C2-P4-C5-Br6 -52° | 2.50
4: C1-C2-P4-C5 112°; C2-P4-C5-Br6 -167° | 6.64

**C[S@](=O)[C@@H]1C=C[C@H](OC(F)(F)F)C=C1**

1: C1-S2-C4-C5 58°; C6-C7-O8-C9 115°; C7-O8-C9-F10 -59° | 0.00
2: C1-S2-C4-C5 59°; C6-C7-O8-C9 -65°; C7-O8-C9-F10 180° | 7.10
3: C1-S2-C4-C5 -64°; C6-C7-O8-C9 128°; C7-O8-C9-F10 -62° | 8.25
4: C1-S2-C4-C5 -63°; C6-C7-O8-C9 -49°; C7-O8-C9-F10 -166° | 15.84
5: C1-S2-C4-C5 -176°; C6-C7-O8-C9 132°; C7-O8-C9-F10 177° | 16.26

**CCC[C@H]1CCO[C@H](S(=O)(=O)[C@H]2[C@@H](C)CC[C@@H](B(O)O)CN2C)C1**

1: C1-C2-C3-C4 56°; C2-C3-C4-C5 56°; O7-C8-S9-O10 -66°; C8-S9-C12-C13 54°; C16-C17-B18-O19 -6°; C3 on C4 axial; S9 on C8 equatorial | 0.00
2: C1-C2-C3-C4 -58°; C2-C3-C4-C5 -170°; O7-C8-S9-O10 -165°; C8-S9-C12-C13 -53°; C16-C17-B18-O19 2°; C3 on C4 axial; S9 on C8 equatorial | 5.46
3: C1-C2-C3-C4 -177°; C2-C3-C4-C5 169°; O7-C8-S9-O10 -68°; C8-S9-C12-C13 156°; C16-C17-B18-O19 -2° | 6.12
4: C1-C2-C3-C4 63°; C2-C3-C4-C5 148°; O7-C8-S9-O10 -161°; C8-S9-C12-C13 156°; C16-C17-B18-O19 -9° | 13.34
5: C1-C2-C3-C4 -173°; C2-C3-C4-C5 -179°; O7-C8-S9-O10 57°; C8-S9-C12-C13 169°; C16-C17-B18-O19 -168° | 18.37

**CCC[C@H]1CCO[C@H](S(=O)(=O)[C@@H]2[C@H](C)CC[C@@H](B(O)O)CN2C)C1**

1: C1-C2-C3-C4 169°; C2-C3-C4-C5 -69°; O7-C8-S9-O10 -63°; C8-S9-C12-C13 -115°; C16-C17-B18-O19 19° | 0.00
2: C1-C2-C3-C4 -174°; C2-C3-C4-C5 -180°; O7-C8-S9-O10 173°; C8-S9-C12-C13 -162°; C16-C17-B18-O19 170° | 2.52
3: C1-C2-C3-C4 179°; C2-C3-C4-C5 -62°; O7-C8-S9-O10 -173°; C8-S9-C12-C13 -55°; C16-C17-B18-O19 173°; C3 on C4 equatorial; S9 on C8 axial | 11.98
4: C1-C2-C3-C4 176°; C2-C3-C4-C5 -71°; O7-C8-S9-O10 -60°; C8-S9-C12-C13 -169°; C16-C17-B18-O19 107° | 25.43
5: C1-C2-C3-C4 60°; C2-C3-C4-C5 56°; O7-C8-S9-O10 175°; C8-S9-C12-C13 -169°; C16-C17-B18-O19 -179° | 31.09